Calculated heats of reaction (isolated molecules, 298.15 K, ±2 kJ/mol):

{"reaction": "hydroxymethylcyclobutane (OCC1CCC1) + chlorine (ClCl) ⇌ OC(Cl)C1CCC1 + hydrogen chloride (Cl)", "type": "chlorination of a saturated carbon", "heat_of_reaction_kj_per_mol": -148, "delta_g_kj_per_mol": -145}
{"reaction": "hydroxymethylcyclobutane (OCC1CCC1) + methane (C) ⇌ methylcyclobutane (CC1CCC1) + methanol (CO)", "type": "exchange of groups with methane", "heat_of_reaction_kj_per_mol": 23, "delta_g_kj_per_mol": 15}
{"reaction": "hydroxymethylcyclobutane (OCC1CCC1) + hydrogen ([H][H]) ⇌ CCC(C)CO", "type": "opening of the four-membered ring with hydrogen", "heat_of_reaction_kj_per_mol": -147, "delta_g_kj_per_mol": -117}
{"reaction": "hydroxymethylcyclobutane (OCC1CCC1) + chlorine (ClCl) ⇌ OCC1CC(Cl)C1 + hydrogen chloride (Cl)", "type": "chlorination of a saturated carbon", "heat_of_reaction_kj_per_mol": -135, "delta_g_kj_per_mol": -133}